Torsional energies (computed, isolated molecules, the rest relaxed at each angle, atoms numbered as in the SMILES, hydrogens last, ±0.1 kcal/mol)

**O=C1OC[C@@H]1c1ccc(Cl)cc1**

{"c4_c5_c6_c7_angle_degrees": 0, "relative_energy_kcal_per_mol": 1.1}
{"c4_c5_c6_c7_angle_degrees": 60, "relative_energy_kcal_per_mol": 0.1}
{"c4_c5_c6_c7_angle_degrees": 120, "relative_energy_kcal_per_mol": 0.0}
{"c4_c5_c6_c7_angle_degrees": 180, "relative_energy_kcal_per_mol": 1.1}
{"c4_c5_c6_c7_angle_degrees": 240, "relative_energy_kcal_per_mol": 0.1}
{"c4_c5_c6_c7_angle_degrees": 300, "relative_energy_kcal_per_mol": 0.0}

**CSc1cc(=O)[nH]c(=O)[nH]1**

{"c1_s2_c3_c4_angle_degrees": 0, "relative_energy_kcal_per_mol": 0.0}
{"c1_s2_c3_c4_angle_degrees": 60, "relative_energy_kcal_per_mol": 2.6}
{"c1_s2_c3_c4_angle_degrees": 120, "relative_energy_kcal_per_mol": 2.3}
{"c1_s2_c3_c4_angle_degrees": 180, "relative_energy_kcal_per_mol": 2.5}
{"c1_s2_c3_c4_angle_degrees": 240, "relative_energy_kcal_per_mol": 2.3}
{"c1_s2_c3_c4_angle_degrees": 300, "relative_energy_kcal_per_mol": 2.6}

**N#CC[C@@H](Br)C[SiH3]**

{"c2_c3_c4_br5_angle_degrees": 0, "relative_energy_kcal_per_mol": 6.7}
{"c2_c3_c4_br5_angle_degrees": 60, "relative_energy_kcal_per_mol": 1.3}
{"c2_c3_c4_br5_angle_degrees": 120, "relative_energy_kcal_per_mol": 4.3}
{"c2_c3_c4_br5_angle_degrees": 180, "relative_energy_kcal_per_mol": 0.0}
{"c2_c3_c4_br5_angle_degrees": 240, "relative_energy_kcal_per_mol": 5.0}
{"c2_c3_c4_br5_angle_degrees": 300, "relative_energy_kcal_per_mol": 2.5}

**NC(=O)O**

{"n1_c2_o4_h7_angle_degrees": 0, "relative_energy_kcal_per_mol": 7.4}
{"n1_c2_o4_h7_angle_degrees": 60, "relative_energy_kcal_per_mol": 9.5}
{"n1_c2_o4_h7_angle_degrees": 120, "relative_energy_kcal_per_mol": 6.7}
{"n1_c2_o4_h7_angle_degrees": 180, "relative_energy_kcal_per_mol": 0.0}
{"n1_c2_o4_h7_angle_degrees": 240, "relative_energy_kcal_per_mol": 6.7}
{"n1_c2_o4_h7_angle_degrees": 300, "relative_energy_kcal_per_mol": 9.5}